## Calculated isomers (gas phase, 298.15 K)

### C7H11Br (±0.8 kJ/mol)

| isomer | ΔH relative to the lowest isomer listed (kJ/mol) |
| --- | --- |
| CC/C(=C\Br)C1CC1 | 0.0 |
| CC/C(=C/Br)C1CC1 | 3.3 |

### C13H12O4 (±3 kJ/mol)

| isomer | ΔH relative to the lowest isomer listed (kJ/mol) |
| --- | --- |
| O=C(OCc1ccccc1)OCc1ccco1 | 0.0 |
| O=C(O)[C@@H](Cc1ccco1)Oc1ccccc1 | 1.4 |
| O=C(Cc1ccco1)OCOc1ccccc1 | 28.1 |

### C4H8ClFOS (±0.8 kJ/mol)

| isomer | ΔH relative to the lowest isomer listed (kJ/mol) |
| --- | --- |
| C[S@@](=O)[C@@H](Cl)CCF | 0.0 |
| C[S@@](=O)[C@H](Cl)CCF | 3.1 |